## Conformers (calculated, gas phase, atoms numbered as in the SMILES, hydrogens last, machine-learned potential, ±0.4 kJ/mol)

### C=C(C)CO/C=C/c1ccc(F)cc1

{"conformer": "1", "shape": "C1-C2-C4-O5 125°; C2-C4-O5-C6 -180°; C4-O5-C6-C7 0°; C6-C7-C8-C9 -23°", "energy_above_the_lowest_kj_per_mol": 0.0}
{"conformer": "2", "shape": "C1-C2-C4-O5 -142°; C2-C4-O5-C6 74°; C4-O5-C6-C7 -2°; C6-C7-C8-C9 153°", "energy_above_the_lowest_kj_per_mol": 0.5}
{"conformer": "3", "shape": "C1-C2-C4-O5 4°; C2-C4-O5-C6 83°; C4-O5-C6-C7 -9°; C6-C7-C8-C9 150°", "energy_above_the_lowest_kj_per_mol": 2.3}
{"conformer": "4", "shape": "C1-C2-C4-O5 126°; C2-C4-O5-C6 -67°; C4-O5-C6-C7 161°; C6-C7-C8-C9 159°", "energy_above_the_lowest_kj_per_mol": 3.3}
{"conformer": "5", "shape": "C1-C2-C4-O5 126°; C2-C4-O5-C6 -66°; C4-O5-C6-C7 -172°; C6-C7-C8-C9 -155°", "energy_above_the_lowest_kj_per_mol": 3.6}

### C=C(C)CO/C=C/c1ccco1

{"conformer": "1", "shape": "C1-C2-C4-O5 -124°; C2-C4-O5-C6 -178°; C4-O5-C6-C7 0°; C6-C7-C8-C9 -179°", "energy_above_the_lowest_kj_per_mol": 0.0}
{"conformer": "2", "shape": "C1-C2-C4-O5 142°; C2-C4-O5-C6 -72°; C4-O5-C6-C7 0°; C6-C7-C8-C9 -180°", "energy_above_the_lowest_kj_per_mol": 0.8}
{"conformer": "3", "shape": "C1-C2-C4-O5 4°; C2-C4-O5-C6 82°; C4-O5-C6-C7 -6°; C6-C7-C8-C9 -179°", "energy_above_the_lowest_kj_per_mol": 2.9}
{"conformer": "4", "shape": "C1-C2-C4-O5 -126°; C2-C4-O5-C6 66°; C4-O5-C6-C7 -180°; C6-C7-C8-C9 179°", "energy_above_the_lowest_kj_per_mol": 3.3}
{"conformer": "5", "shape": "C1-C2-C4-O5 125°; C2-C4-O5-C6 172°; C4-O5-C6-C7 175°; C6-C7-C8-C9 180°", "energy_above_the_lowest_kj_per_mol": 6.7}

### C=C(C)CO/C=C\c1ccco1

{"conformer": "1", "shape": "C1-C2-C4-O5 129°; C2-C4-O5-C6 -68°; C4-O5-C6-C7 163°; C6-C7-C8-C9 3°", "energy_above_the_lowest_kj_per_mol": 0.0}
{"conformer": "2", "shape": "C1-C2-C4-O5 129°; C2-C4-O5-C6 -68°; C4-O5-C6-C7 167°; C6-C7-C8-C9 0°", "energy_above_the_lowest_kj_per_mol": 0.0}
{"conformer": "3", "shape": "C1-C2-C4-O5 128°; C2-C4-O5-C6 -66°; C4-O5-C6-C7 175°; C6-C7-C8-C9 1°", "energy_above_the_lowest_kj_per_mol": 0.2}
{"conformer": "4", "shape": "C1-C2-C4-O5 125°; C2-C4-O5-C6 175°; C4-O5-C6-C7 179°; C6-C7-C8-C9 -2°", "energy_above_the_lowest_kj_per_mol": 3.6}
{"conformer": "5", "shape": "C1-C2-C4-O5 124°; C2-C4-O5-C6 168°; C4-O5-C6-C7 171°; C6-C7-C8-C9 -1°", "energy_above_the_lowest_kj_per_mol": 3.6}

### C=C/C=C/OCC#N

{"conformer": "1", "shape": "C1-C2-C3-C4 180°; C3-C4-O5-C6 -3°; C4-O5-C6-C7 72°", "energy_above_the_lowest_kj_per_mol": 0.0}
{"conformer": "2", "shape": "C1-C2-C3-C4 -180°; C3-C4-O5-C6 1°; C4-O5-C6-C7 180°", "energy_above_the_lowest_kj_per_mol": 2.2}
{"conformer": "3", "shape": "C1-C2-C3-C4 -180°; C3-C4-O5-C6 -164°; C4-O5-C6-C7 -67°", "energy_above_the_lowest_kj_per_mol": 6.3}
{"conformer": "4", "shape": "C1-C2-C3-C4 180°; C3-C4-O5-C6 -165°; C4-O5-C6-C7 -176°", "energy_above_the_lowest_kj_per_mol": 11.1}
{"conformer": "5", "shape": "C1-C2-C3-C4 -38°; C3-C4-O5-C6 -5°; C4-O5-C6-C7 74°", "energy_above_the_lowest_kj_per_mol": 11.4}

### C=C/C=C\OCC#N

{"conformer": "1", "shape": "C1-C2-C3-C4 180°; C3-C4-O5-C6 163°; C4-O5-C6-C7 66°", "energy_above_the_lowest_kj_per_mol": 0.0}
{"conformer": "2", "shape": "C1-C2-C3-C4 -178°; C3-C4-O5-C6 -164°; C4-O5-C6-C7 71°", "energy_above_the_lowest_kj_per_mol": 0.2}
{"conformer": "3", "shape": "C1-C2-C3-C4 179°; C3-C4-O5-C6 164°; C4-O5-C6-C7 176°", "energy_above_the_lowest_kj_per_mol": 4.3}
{"conformer": "4", "shape": "C1-C2-C3-C4 -173°; C3-C4-O5-C6 7°; C4-O5-C6-C7 -83°", "energy_above_the_lowest_kj_per_mol": 13.9}
{"conformer": "5", "shape": "C1-C2-C3-C4 -180°; C3-C4-O5-C6 0°; C4-O5-C6-C7 -180°", "energy_above_the_lowest_kj_per_mol": 15.6}

### C=C/C=C/OCC(F)(F)F

{"conformer": "1", "shape": "C1-C2-C3-C4 -180°; C3-C4-O5-C6 1°; C4-O5-C6-C7 179°; O5-C6-C7-F8 -180°", "energy_above_the_lowest_kj_per_mol": 0.0}
{"conformer": "2", "shape": "C1-C2-C3-C4 -179°; C3-C4-O5-C6 -171°; C4-O5-C6-C7 84°; O5-C6-C7-F8 177°", "energy_above_the_lowest_kj_per_mol": 5.8}
{"conformer": "3", "shape": "C1-C2-C3-C4 180°; C3-C4-O5-C6 -8°; C4-O5-C6-C7 94°; O5-C6-C7-F8 178°", "energy_above_the_lowest_kj_per_mol": 5.9}
{"conformer": "4", "shape": "C1-C2-C3-C4 -180°; C3-C4-O5-C6 168°; C4-O5-C6-C7 174°; O5-C6-C7-F8 60°", "energy_above_the_lowest_kj_per_mol": 8.9}
{"conformer": "5", "shape": "C1-C2-C3-C4 38°; C3-C4-O5-C6 2°; C4-O5-C6-C7 179°; O5-C6-C7-F8 -180°", "energy_above_the_lowest_kj_per_mol": 12.0}